## Bonds broken and formed (calculated, gas phase, 298.15 K, bond dissociation enthalpies in kJ/mol, ±3 kJ/mol)

N#CC(O)(CC1CO1)Oc1ccccc1 + S -> SC1CO1 + CC(O)(C#N)Oc1ccccc1
Broken: C-C in N#CC(O)(CC1CO1)Oc1ccccc1 420.9, S-H in S 380.5
Formed: C-S in SC1CO1 330.7, C-H in CC(O)(C#N)Oc1ccccc1 440.8
ΔH = 801.4 - 771.5 = 29.9 kJ/mol